## Enthalpies of isomers, computed (isolated molecules, 298.15 K, from a machine-learned potential, ±1 kJ/mol)

### C5H6F3NO2

| isomer | ΔH relative to the lowest isomer listed (kJ/mol) |
| --- | --- |
| CC(=O)[C@@H]1C[N@]1OC(F)(F)F | 0 |
| CC(=O)[C@@H]1C[N@@]1OC(F)(F)F | 0 |

### C13H22N6OS2

| isomer | ΔH relative to the lowest isomer listed (kJ/mol) |
| --- | --- |
| CN(C/N=C\[C@@]1(C(C)(C)C/C=N\O)CCSC1)c1nnsn1 | 40 |
| CN(C/N=C\[C@@]1(C(C)(C)C/C=N/O)CCSC1)c1nnsn1 | 39 |
| CN(C/N=C/[C@@]1(C(C)(C)C/C=N\O)CCSC1)c1nnsn1 | 0 |
| CN(C/N=C/[C@@]1(C(C)(C)C/C=N/O)CCSC1)c1nnsn1 | 0 |

### C6H16FN5O

| isomer | ΔH relative to the lowest isomer listed (kJ/mol) |
| --- | --- |
| CN[C@@H]1NCO[C@](NC)(NN)[C@@H]1F | 19 |
| CN[C@@H]1NCO[C@@](NC)(NN)[C@@H]1F | 19 |
| CN[C@@H]1NCO[C@](NC)(NN)[C@H]1F | 15 |
| CN[C@@H]1NCO[C@@](NC)(NN)[C@H]1F | 0 |